Heats of reaction (calculated, gas phase, 298.15 K, ±0.8 kcal/mol):

{"reaction": "COc1cc(OC(C)=O)c(C=O)o1 + CN -> CN=Cc1oc(OC)cc1OC(C)=O + O", "type": "imine formation with methylamine", "heat_of_reaction_kcal_per_mol": -4.9}
{"reaction": "COc1cc(OC(C)=O)c(C=O)o1 + C -> CC + COc1cc(OC=O)c(C=O)o1", "type": "exchange of groups with methane", "heat_of_reaction_kcal_per_mol": 11.3}
{"reaction": "COc1cc(OC(C)=O)c(C=O)o1 + NO -> COc1cc(OC(C)=O)c(C=NO)o1 + O", "type": "oxime formation", "heat_of_reaction_kcal_per_mol": -11.1}
{"reaction": "COc1cc(OC(C)=O)c(C=O)o1 + CO -> COc1cc(OC(C)=O)c(C(O)OC)o1", "type": "addition of methanol to the carbonyl group", "heat_of_reaction_kcal_per_mol": -9.0}